Bonds broken and formed, computed (gas phase, 298.15 K, bond dissociation enthalpies in kJ/mol, ±1.9 kJ/mol):

SCC#CCC1CC1 + N (ammonia) -> NCC1CC1 (aminomethylcyclopropane) + C#CCS: ΔH 55.1 kJ/mol
  broken: C-C in SCC#CCC1CC1 512.0, N-H in N (ammonia) 448.6
  formed: C-N in NCC1CC1 (aminomethylcyclopropane) 347.3, C-H in C#CCS 558.2

CC#N (acetonitrile) + Cl (hydrogen chloride) -> CCl (chloromethane) + C#N (hydrogen cyanide): ΔH 64.8 kJ/mol
  broken: C-C in CC#N (acetonitrile) 511.7, Cl-H in Cl (hydrogen chloride) 431.1
  formed: C-Cl in CCl (chloromethane) 349.7, C-H in C#N (hydrogen cyanide) 528.3

CC(C)CC#N + OO (hydrogen peroxide) -> CC(O)CC#N + CO (methanol): ΔH -203.5 kJ/mol
  broken: C-C in CC(C)CC#N 377.5, O-O in OO (hydrogen peroxide) 209.5
  formed: C-O in CC(O)CC#N 406.4, C-O in CO (methanol) 384.1

CS(=O)CC#N + [H][H] (hydrogen) -> CS(C)=O (dimethyl sulfoxide) + C#N (hydrogen cyanide): ΔH -26.1 kJ/mol
  broken: C-C in CS(=O)CC#N 491.3, H-H in [H][H] (hydrogen) 435.4
  formed: C-H in CS(C)=O (dimethyl sulfoxide) 424.5, C-H in C#N (hydrogen cyanide) 528.3

N#CCC(F)F + N (ammonia) -> N#CCN + FCF: ΔH 56.0 kJ/mol
  broken: C-C in N#CCC(F)F 358.2, N-H in N (ammonia) 448.6
  formed: C-N in N#CCN 325.7, C-H in FCF 425.1

C=CCCC(=N)N + C (methane) -> CCCC(=N)N + C=C (ethylene): ΔH 19.9 kJ/mol
  broken: C-C in C=CCCC(=N)N 418.9, C-H in C (methane) 438.0
  formed: C-C in CCCC(=N)N 374.9, C-H in C=C (ethylene) 462.1